# Enthalpies of isomers (computed, isolated molecules, 298.15 K)

## C9H11NOS (±2 kJ/mol)

isomer,relative enthalpy (kJ/mol)
CCC(=O)SCc1ccncc1,0.0
NC(=O)c1ccc(C2CCC2)s1,33.5

## C13H20F3NO4 (±1.3 kJ/mol)

isomer,relative enthalpy (kJ/mol)
OCC[C@]12CCC[C@]1(OC(F)(F)F)OCN[C@@H]1CCO[C@@H]12,0.0
OCC[C@]12CCC[C@]1(OC(F)(F)F)OCN[C@H]1CCO[C@@H]12,24.0
OCC[C@]12CCC[C@]1(OC(F)(F)F)OCN[C@H]1CCO[C@H]12,28.7
OCC[C@]12CCC[C@@]1(OC(F)(F)F)OCN[C@H]1CCO[C@H]12,37.6

## C11H11FOS (±1 kJ/mol)

isomer,relative enthalpy (kJ/mol)
C=C[C@H](O/C=C\S)c1ccc(F)cc1,0.0
C=C[C@H](O/C=C/S)c1ccc(F)cc1,2.7

## C13H26N4O3 (±4 kJ/mol)

isomer,relative enthalpy (kJ/mol)
CO[C@H]1CC[C@H](NC(=O)N[C@H]2CN[C@@H](OC)C2)CCN1,0.0
NCN(N)[C@H]1CCCN[C@H]1CO[C@@H]1COC[C@H]2OC[C@H]21,280.7
CO[C@H]1CCCCC[C@]1(CN[C@H]1CNCN1)C[N+](=O)[O-],317.6

## C7H11NSi (±1.7 kJ/mol)

isomer,relative enthalpy (kJ/mol)
NC[SiH2]c1ccccc1,0.0
C=C(C)c1ccc([SiH3])[nH]1,46.8
C#C[C@H](C=C)N/C=C/[SiH3],301.4

## C5H6O5 (±1.9 kJ/mol)

isomer,relative enthalpy (kJ/mol)
COC(=O)CC(=O)C(=O)O,0.0
COC(=O)C(=O)CC(=O)O,6.5
O=C(O)CC(=O)C(=O)CO,35.2
O=C(O)CC(=O)O[C@H]1CO1,88.8
COC(=O)C(=O)C(=O)OC,91.6
CC(=O)OOC(=O)CC=O,252.0

## C2H4O2 (±0.6 kJ/mol)

isomer,relative enthalpy (kJ/mol)
C/C=[O+]\[O-],0.0
C/C=[O+]/[O-],15.0

## C7H17NO2 (±1.9 kJ/mol)

isomer,relative enthalpy (kJ/mol)
CC(C)[C@](N)(O)CCCO,0.0
COC[C@](N)(O)CC(C)C,39.4